Acidities of CC(=O)OCC(C)C(=O)NCC1CC1 (computed, gas phase, 298.15 K, from a machine-learned potential, ±0.6 kcal/mol):

ion formed: atom, deprotonation enthalpy (kcal/mol)
CC(=O)OCC(C)C(=O)[N-]CC1CC1: N, 353.9
[CH2-]C(=O)OCC(C)C(=O)NCC1CC1: C, 358.5